## Bond dissociation enthalpy by substituent (calculated, isolated molecules, 298.15 K, ±2 kJ/mol)

substituent: molecule; product; bond dissociation enthalpy (kJ/mol)
- carbamoyl: NC(=O)c1ccc2cc(C=O)oc2c1; NC(=O)c1[c]cc2cc(C=O)oc2c1 + [H]; 466
- dimethylamino: CN(C)c1ccc2cc(C=O)oc2c1; CN(C)c1[c]cc2cc(C=O)oc2c1 + [H]; 467
- tert-butyl: CC(C)(C)c1ccc2cc(C=O)oc2c1; CC(C)(C)c1[c]cc2cc(C=O)oc2c1 + [H]; 469
- acetyl: CC(=O)c1ccc2cc(C=O)oc2c1; CC(=O)c1[c]cc2cc(C=O)oc2c1 + [H]; 471
- isopropyl: CC(C)c1ccc2cc(C=O)oc2c1; CC(C)c1[c]cc2cc(C=O)oc2c1 + [H]; 471
- cyclopropyl: O=Cc1cc2ccc(C3CC3)cc2o1; O=Cc1cc2c[c]c(C3CC3)cc2o1 + [H]; 472
- vinyl: C=Cc1ccc2cc(C=O)oc2c1; C=Cc1[c]cc2cc(C=O)oc2c1 + [H]; 472
- aminomethyl: NCc1ccc2cc(C=O)oc2c1; NCc1[c]cc2cc(C=O)oc2c1 + [H]; 473
- phenyl: O=Cc1cc2ccc(-c3ccccc3)cc2o1; O=Cc1cc2c[c]c(-c3ccccc3)cc2o1 + [H]; 473
- ethyl: CCc1ccc2cc(C=O)oc2c1; CCc1[c]cc2cc(C=O)oc2c1 + [H]; 474
- methyl: Cc1ccc2cc(C=O)oc2c1; Cc1[c]cc2cc(C=O)oc2c1 + [H]; 474
- methylthio: CSc1ccc2cc(C=O)oc2c1; CSc1[c]cc2cc(C=O)oc2c1 + [H]; 474
- H: O=Cc1cc2ccccc2o1; O=Cc1cc2c[c]ccc2o1 + [H]; 475
- hydroxymethyl: O=Cc1cc2ccc(CO)cc2o1; O=Cc1cc2c[c]c(CO)cc2o1 + [H]; 475
- mercapto: O=Cc1cc2ccc(S)cc2o1; O=Cc1cc2c[c]c(S)cc2o1 + [H]; 475
- acetamido: CC(=O)Nc1ccc2cc(C=O)oc2c1; CC(=O)Nc1[c]cc2cc(C=O)oc2c1 + [H]; 475
- benzyl: O=Cc1cc2ccc(Cc3ccccc3)cc2o1; O=Cc1cc2c[c]c(Cc3ccccc3)cc2o1 + [H]; 476
- amino: Nc1ccc2cc(C=O)oc2c1; Nc1[c]cc2cc(C=O)oc2c1 + [H]; 476
- hydroxy: O=Cc1cc2ccc(O)cc2o1; O=Cc1cc2c[c]c(O)cc2o1 + [H]; 477
- methoxy: COc1ccc2cc(C=O)oc2c1; COc1[c]cc2cc(C=O)oc2c1 + [H]; 477
- formyl: O=Cc1ccc2cc(C=O)oc2c1; O=Cc1[c]cc2cc(C=O)oc2c1 + [H]; 478
- acetoxy: CC(=O)Oc1ccc2cc(C=O)oc2c1; CC(=O)Oc1[c]cc2cc(C=O)oc2c1 + [H]; 479
- methoxycarbonyl: COC(=O)c1ccc2cc(C=O)oc2c1; COC(=O)c1[c]cc2cc(C=O)oc2c1 + [H]; 479
- carboxy: O=Cc1cc2ccc(C(=O)O)cc2o1; O=Cc1cc2c[c]c(C(=O)O)cc2o1 + [H]; 479
- ethynyl: C#Cc1ccc2cc(C=O)oc2c1; C#Cc1[c]cc2cc(C=O)oc2c1 + [H]; 480
- bromo: O=Cc1cc2ccc(Br)cc2o1; O=Cc1cc2c[c]c(Br)cc2o1 + [H]; 480
- trifluoromethyl: O=Cc1cc2ccc(C(F)(F)F)cc2o1; O=Cc1cc2c[c]c(C(F)(F)F)cc2o1 + [H]; 480
- methylsulfonyl: CS(=O)(=O)c1ccc2cc(C=O)oc2c1; CS(=O)(=O)c1[c]cc2cc(C=O)oc2c1 + [H]; 481
- chloro: O=Cc1cc2ccc(Cl)cc2o1; O=Cc1cc2c[c]c(Cl)cc2o1 + [H]; 482
- cyano: N#Cc1ccc2cc(C=O)oc2c1; N#Cc1[c]cc2cc(C=O)oc2c1 + [H]; 482
- fluoro: O=Cc1cc2ccc(F)cc2o1; O=Cc1cc2c[c]c(F)cc2o1 + [H]; 485
- nitro: O=Cc1cc2ccc([N+](=O)[O-])cc2o1; O=Cc1cc2c[c]c([N+](=O)[O-])cc2o1 + [H]; 486

- vinyl: C#CCC(C)(C)C=C; C#CC[C](C)C=C + [CH3]; 312
- phenyl: C#CCC(C)(C)c1ccccc1; C#CC[C](C)c1ccccc1 + [CH3]; 324
- ethynyl: C#CCC(C)(C)C#C; C#CC[C](C)C#C + [CH3]; 328
- formyl: C#CCC(C)(C)C=O; C#CC[C](C)C=O + [CH3]; 331
- acetyl: C#CCC(C)(C)C(C)=O; C#CC[C](C)C(C)=O + [CH3]; 333
- dimethylamino: C#CCC(C)(C)N(C)C; C#CC[C](C)N(C)C + [CH3]; 339
- carboxy: C#CCC(C)(C)C(=O)O; C#CC[C](C)C(=O)O + [CH3]; 342
- cyano: C#CCC(C)(C)C#N; C#CC[C](C)C#N + [CH3]; 343
- methoxycarbonyl: C#CCC(C)(C)C(=O)OC; C#CC[C](C)C(=O)OC + [CH3]; 343
- carbamoyl: C#CCC(C)(C)C(N)=O; C#CC[C](C)C(N)=O + [CH3]; 345
- amino: C#CCC(C)(C)N; C#CC[C](C)N + [CH3]; 348
- methylthio: C#CCC(C)(C)SC; C#CC[C](C)SC + [CH3]; 349
- mercapto: C#CCC(C)(C)S; C#CC[C](C)S + [CH3]; 353
- tert-butyl: C#CCC(C)(C)C(C)(C)C; C#CC[C](C)C(C)(C)C + [CH3]; 356
- nitro: C#CCC(C)(C)[N+](=O)[O-]; C#CC[C](C)[N+](=O)[O-] + [CH3]; 359
- cyclopropyl: C#CCC(C)(C)C1CC1; C#CC[C](C)C1CC1 + [CH3]; 361
- acetamido: C#CCC(C)(C)NC(C)=O; C#CC[C](C)NC(C)=O + [CH3]; 362
- methoxy: C#CCC(C)(C)OC; C#CC[C](C)OC + [CH3]; 363
- hydroxy: C#CCC(C)(C)O; C#CC[C](C)O + [CH3]; 364
- isopropyl: C#CCC(C)(C)C(C)C; C#CC[C](C)C(C)C + [CH3]; 365
- ethyl: C#CCC(C)(C)CC; C#CC[C](C)CC + [CH3]; 370
- methylsulfonyl: C#CCC(C)(C)S(C)(=O)=O; C#CC[C](C)S(C)(=O)=O + [CH3]; 371
- benzyl: C#CCC(C)(C)Cc1ccccc1; C#CC[C](C)Cc1ccccc1 + [CH3]; 371
- methyl: C#CCC(C)(C)C; C#CC[C](C)C + [CH3]; 371
- chloro: C#CCC(C)(C)Cl; C#CC[C](C)Cl + [CH3]; 373
- aminomethyl: C#CCC(C)(C)CN; C#CC[C](C)CN + [CH3]; 373
- H: C#CCC(C)C; C#CC[CH]C + [CH3]; 375
- hydroxymethyl: C#CCC(C)(C)CO; C#CC[C](C)CO + [CH3]; 376
- bromo: C#CCC(C)(C)Br; C#CC[C](C)Br + [CH3]; 376
- acetoxy: C#CCC(C)(C)OC(C)=O; C#CC[C](C)OC(C)=O + [CH3]; 377
- trifluoromethyl: C#CCC(C)(C)C(F)(F)F; C#CC[C](C)C(F)(F)F + [CH3]; 380
- fluoro: C#CCC(C)(C)F; C#CC[C](C)F + [CH3]; 387